Electron affinities of radicals, computed (isolated molecules, 298.15 K, ±0.02 eV)

radical: anion; electron affinity (eV)
- C[C](CCC(C)C)S(C)(=O)=O: C[C-](CCC(C)C)S(C)(=O)=O; 1.771
- C[Si](C)(C)C([O])Cc1ccc(N)cc1: C[Si](C)(C)C([O-])Cc1ccc(N)cc1; 1.785
- C[Si](C)(C)C(O)Cc1ccc([NH])cc1: C[Si](C)(C)C(O)Cc1ccc([NH-])cc1; 1.808
- C#Cc1cccnc1NC([CH2])=O: C#Cc1cccnc1NC([CH2-])=O; 1.947
- CC(=O)C[CH]C(=O)N(C)CCC(C)=O: CC(=O)C[CH-]C(=O)N(C)CCC(C)=O; 2.032
- C=Cc1cccc(C[CH]C=O)c1: C=Cc1cccc(C[CH-]C=O)c1; 2.065
- CS[CH]C(=O)CC(C)=O: CS[CH-]C(=O)CC(C)=O; 2.182
- CC(=O)[CH]CN(C)C(=O)CCC(C)=O: CC(=O)[CH-]CN(C)C(=O)CCC(C)=O; 2.260
- [CH2]S(=O)(=O)C(C)CCC(C)C: [CH2-]S(=O)(=O)C(C)CCC(C)C; 2.300
- [CH2]C(=O)CCC(=O)N(C)CCC(C)=O: [CH2-]C(=O)CCC(=O)N(C)CCC(C)=O; 2.306
- [CH2]C(=O)CC(=O)CSC: [CH2-]C(=O)CC(=O)CSC; 2.385
- CC(=O)[CH]CC(=O)N(C)CCC(C)=O: CC(=O)[CH-]CC(=O)N(C)CCC(C)=O; 2.474
- [CH2]C(=O)CCN(C)C(=O)CCC(C)=O: [CH2-]C(=O)CCN(C)C(=O)CCC(C)=O; 2.516
- C#Cc1ccc2cc([O])oc2c1: C#Cc1ccc2cc([O-])oc2c1; 2.583
- CSc1ncccc1[S]: CSc1ncccc1[S-]; 2.648
- C#Cc1cccnc1[N]C(C)=O: C#Cc1cccnc1[N-]C(C)=O; 2.810
- CSCC(=O)[CH]C(C)=O: CSCC(=O)[CH-]C(C)=O; 2.927
- [C]#Cc1ccc2cc(O)oc2c1: [C-]#Cc1ccc2cc(O)oc2c1; 3.069
- CC(C)C[N]C(=O)C(N)Br: CC(C)C[N-]C(=O)C(N)Br; 3.232
- [C]#Cc1cccnc1NC(C)=O: [C-]#Cc1cccnc1NC(C)=O; 3.672
- O=Cc1ccc2c(c1)[N]C([N+](=O)[O-])=N2: O=Cc1ccc2nc([N+](=O)[O-])[n-]c2c1; 4.464